Conformers, computed (gas phase, atoms numbered as in the SMILES, hydrogens last, machine-learned potential, ±0.1 kcal/mol)

**CC(=O)NC(=O)/C=C\[C@@H](O)S(C)(=O)=O**

{"conformer": "1", "shape": "C1-C2-N4-C5 1°; C2-N4-C5-O6 -8°; N4-C5-C7-C8 -147°; C7-C8-C9-O10 -48°; C8-C9-O10-H22 41°; hydrogen bond O10-H···O6 1.70 Å", "delta_e_kcal_per_mol": 0.00}
{"conformer": "2", "shape": "C1-C2-N4-C5 166°; C2-N4-C5-O6 -172°; N4-C5-C7-C8 -139°; C7-C8-C9-O10 -53°; C8-C9-O10-H22 39°; hydrogen bond O10-H···O6 1.73 Å", "delta_e_kcal_per_mol": 0.95}
{"conformer": "3", "shape": "C1-C2-N4-C5 2°; C2-N4-C5-O6 0°; N4-C5-C7-C8 -163°; C7-C8-C9-O10 141°; C8-C9-O10-H22 164°; hydrogen bond O10-H···O13 2.21 Å", "delta_e_kcal_per_mol": 1.96}
{"conformer": "4", "shape": "C1-C2-N4-C5 1°; C2-N4-C5-O6 1°; N4-C5-C7-C8 170°; C7-C8-C9-O10 -21°; C8-C9-O10-H22 40°; hydrogen bond O10-H···O6 1.70 Å", "delta_e_kcal_per_mol": 2.47}

**CSC[P@@](C)c1cc(C(=O)Nc2ccccc2C(C)C)[nH]n1**

{"conformer": "1", "shape": "C1-S2-C3-P4 -73°; S2-C3-P4-C5 -176°; C3-P4-C6-C7 125°; C7-C8-C9-O10 179°; C8-C9-N11-C12 179°", "delta_e_kcal_per_mol": 0.00}
{"conformer": "2", "shape": "C1-S2-C3-P4 -87°; S2-C3-P4-C5 -47°; C3-P4-C6-C7 83°; C7-C8-C9-O10 177°; C8-C9-N11-C12 -176°", "delta_e_kcal_per_mol": 0.68}
{"conformer": "3", "shape": "C1-S2-C3-P4 -94°; S2-C3-P4-C5 -54°; C3-P4-C6-C7 -86°; C7-C8-C9-O10 -179°; C8-C9-N11-C12 -178°", "delta_e_kcal_per_mol": 1.11}
{"conformer": "4", "shape": "C1-S2-C3-P4 -174°; S2-C3-P4-C5 76°; C3-P4-C6-C7 132°; C7-C8-C9-O10 -179°; C8-C9-N11-C12 180°", "delta_e_kcal_per_mol": 2.44}
{"conformer": "5", "shape": "C1-S2-C3-P4 167°; S2-C3-P4-C5 -178°; C3-P4-C6-C7 121°; C7-C8-C9-O10 177°; C8-C9-N11-C12 -171°", "delta_e_kcal_per_mol": 2.50}

**N#C[C@@H]1COC[C@@H]2CCOCN[C@@H]21**

{"conformer": "1", "shape": "C2 on C3 equatorial; C8 on C7 equatorial; N12 on C13 axial", "delta_e_kcal_per_mol": 0.00}
{"conformer": "2", "shape": "C2 on C3 axial; C8 on C7 axial; N12 on C13 equatorial", "delta_e_kcal_per_mol": 0.99}
{"conformer": "3", "shape": "differs in other angles", "delta_e_kcal_per_mol": 2.22}
{"conformer": "4", "shape": "hydrogen bond N12-H···O5 2.30 Å", "delta_e_kcal_per_mol": 3.43}
{"conformer": "5", "shape": "differs in other angles", "delta_e_kcal_per_mol": 5.30}

**N#C[C@@H]1COC[C@@H]2CCOCN[C@H]21**

{"conformer": "1", "shape": "C2 on C3 equatorial; C8 on C7 equatorial; N12 on C13 equatorial", "delta_e_kcal_per_mol": 0.00}
{"conformer": "2", "shape": "C2 on C3 equatorial; C8 on C7 equatorial; N12 on C13 equatorial", "delta_e_kcal_per_mol": 2.46}
{"conformer": "3", "shape": "differs in other angles", "delta_e_kcal_per_mol": 6.43}
{"conformer": "4", "shape": "differs in other angles", "delta_e_kcal_per_mol": 7.88}

**N#C[C@@H]1COC[C@H]2CCOCN[C@H]21**

{"conformer": "1", "shape": "C2 on C3 axial; C8 on C7 equatorial; N12 on C13 axial", "delta_e_kcal_per_mol": 0.00}
{"conformer": "2", "shape": "differs in other angles", "delta_e_kcal_per_mol": 0.85}
{"conformer": "3", "shape": "differs in other angles", "delta_e_kcal_per_mol": 2.08}
{"conformer": "4", "shape": "differs in other angles", "delta_e_kcal_per_mol": 2.85}
{"conformer": "5", "shape": "differs in other angles", "delta_e_kcal_per_mol": 3.86}

**CN(C)CNCC(F)(F)F**

{"conformer": "1", "shape": "C1-N2-C4-N5 69°; N2-C4-N5-C6 70°; C4-N5-C6-C7 79°; N5-C6-C7-F8 54°", "delta_e_kcal_per_mol": 0.00}
{"conformer": "2", "shape": "C1-N2-C4-N5 -67°; N2-C4-N5-C6 -52°; C4-N5-C6-C7 -170°; N5-C6-C7-F8 -58°", "delta_e_kcal_per_mol": 0.12}
{"conformer": "3", "shape": "C1-N2-C4-N5 67°; N2-C4-N5-C6 71°; C4-N5-C6-C7 -167°; N5-C6-C7-F8 64°", "delta_e_kcal_per_mol": 0.14}
{"conformer": "4", "shape": "C1-N2-C4-N5 -168°; N2-C4-N5-C6 -180°; C4-N5-C6-C7 174°; N5-C6-C7-F8 176°", "delta_e_kcal_per_mol": 1.20}
{"conformer": "5", "shape": "C1-N2-C4-N5 -62°; N2-C4-N5-C6 154°; C4-N5-C6-C7 70°; N5-C6-C7-F8 56°", "delta_e_kcal_per_mol": 1.31}